# Calculated bond dissociation enthalpies of CC(=O)Oc1cc2cccc([N+](=O)[O-])c2[nH]1 (isolated molecules, 298.15 K, ±3 kJ/mol)

bond: radicals formed, bond dissociation enthalpy (kJ/mol)
- C-H: CC(=O)Oc1[c]c2cccc([N+](=O)[O-])c2[nH]1 + [H] (hydrogen atom), 506.5
- C-H: CC(=O)Oc1cc2cc[c]c([N+](=O)[O-])c2[nH]1 + [H] (hydrogen atom), 484.7
- C-H: CC(=O)Oc1cc2c[c]cc([N+](=O)[O-])c2[nH]1 + [H] (hydrogen atom), 476.2
- C-H: CC(=O)Oc1cc2[c]ccc([N+](=O)[O-])c2[nH]1 + [H] (hydrogen atom), 475.8
- C-O: CC([O])=O + O=[N+]([O-])c1cccc2c[c][nH]c12, 443.4
- C-H: [CH2]C(=O)Oc1cc2cccc([N+](=O)[O-])c2[nH]1 + [H] (hydrogen atom), 410.3
- N-H: CC(=O)OC1=Cc2cccc([N+](=O)[O-])c2[N]1 + [H] (hydrogen atom), 409.3
- C-C: [CH3] (methyl radical) + O=[C]Oc1cc2cccc([N+](=O)[O-])c2[nH]1, 399.3
- C-N: CC(=O)Oc1cc2ccc[c]c2[nH]1 + O=[N+][O-], 323.3
- C-O: C[C]=O (acetyl radical) + [O]c1cc2cccc([N+](=O)[O-])c2[nH]1, 254.4